One bond to hydrogen stretched or pressed: computed positions (Å) and forces (kcal/mol/Å, ±0.2); atoms in the order of the SMILES, hydrogens last

molecule,bond,relaxed length (Å),length (Å),"force on H, away from its neighbour (kcal/mol/Å)",energy above the relaxed shape (kcal/mol)
OCC/C=C/C=C/C=C\C1CC1,C9–H23,1.083,0.996,89.6,3.6

OCC/C=C/C=C/C=C\C1CC1:

{"atoms": ["O", "C", "C", "C", "C", "C", "C", "C", "C", "C", "C", "C", "H", "H", "H", "H", "H", "H", "H", "H", "H", "H", "H", "H", "H", "H", "H", "H"],
 "positions": [[4.27, -1.549, 0.797], [3.88, -2.898, 0.978], [2.409, -3.021, 1.367], [1.524, -2.511, 0.276], [0.843, -1.355, 0.332], [0.03, -0.839, -0.748], [-0.646, 0.325, -0.677], [-1.448, 0.851, -1.761], [-2.115, 2.018, -1.715], [-2.117, 2.936, -0.545], [-3.381, 3.66, -0.184], [-2.874, 2.559, 0.704], [3.634, -1.144, 0.202], [4.514, -3.29, 1.772], [4.072, -3.482, 0.073], [2.192, -4.071, 1.573], [2.239, -2.454, 2.283], [1.477, -3.1, -0.636], [0.888, -0.76, 1.24], [-0.02, -1.427, -1.659], [-0.594, 0.909, 0.235], [-1.498, 0.255, -2.665], [-2.631, 2.303, -2.518], [-1.197, 3.486, -0.384], [-4.252, 3.45, -0.786], [-3.306, 4.676, 0.171], [-3.402, 1.618, 0.687], [-2.448, 2.83, 1.658]],
 "forces": [[0.7, -1.0, 0.8], [0.1, 0.5, 0.6], [0.4, 0.1, 0.2], [-0.1, -0.1, -0.4], [0.1, -0.1, 0.3], [0.4, -0.1, -0.1], [-0.7, 0.5, -0.5], [1.1, -0.2, 2.3], [45.1, -25.1, 69.2], [0.9, -0.7, 1.1], [-0.3, -0.1, -0.2], [0.5, 0.3, 0.1], [-0.8, 0.5, -0.6], [-0.4, 0.1, -0.3], [0.1, -0.1, -0.4], [0.0, -0.1, 0.0], [0.1, 0.0, 0.0], [-0.1, 0.1, 0.0], [0.0, -0.1, -0.1], [0.0, 0.0, 0.1], [0.1, -0.2, 0.0], [-0.1, 0.0, -0.3], [-46.6, 25.7, -72.1], [-0.1, 0.0, 0.3], [-0.3, 0.0, 0.1], [0.1, 0.1, 0.0], [0.0, -0.1, 0.0], [-0.1, 0.2, 0.0]]}